**Proton affinities of CS(=O)(=O)c1nccc([N+](=O)[O-])n1, computed (gas phase, 298.15 K, ±0.6 kcal/mol)**

ion formed: atom; proton affinity (kcal/mol)
- CS(=O)(=O)c1nc([N+](=O)[O-])cc[nH+]1: N; 198.2
- CS(=O)(=O)c1nccc([N+](=O)[O-])[nH+]1: N; 196.9
- CS(=O)(=[OH+])c1nccc([N+](=O)[O-])n1: O; 191.2